Electron affinities of radicals (computed, isolated molecules, 298.15 K, from a machine-learned potential, ±1.9 kJ/mol):

radical: anion; electron affinity (kJ/mol)
[O]c1nc(Br)cs1: [O-]c1nc(Br)cs1; 288.7
CC(C)CC[CH]C=O: CC(C)CC[CH-]C=O; 172.2
[NH]C(C[N+](=O)[O-])C(F)F: [NH-]C(C[N+](=O)[O-])C(F)F; 192.7
COC(=O)[C](Br)CO: COC(=O)[C-](Br)CO; 211.9
COC(=O)C(Br)C[O]: COC(=O)C(Br)C[O-]; 254.3
[NH]CNC(=O)CBr: [NH-]CNC(=O)CBr; 159.1
NC[N]C(=O)CBr: NC[N-]C(=O)CBr; 310.1
NCNC(=O)[CH]Br: NCNC(=O)[CH-]Br; 190.0